Computed geometry and vibrations of N#Cc1cc(NN)ccn1, C6H6N4 (gas phase, Å, at the energy minimum)

16
N#Cc1cc(NN)ccn1
H 0.0152 -2.6012 -0.2577
C 0.9611 0.7477 1.2008
N 1.6175 3.0562 2.2060
H -1.2587 1.1707 -2.5196
N -1.0434 -0.5584 -1.5821
C 1.0918 -1.5058 1.2329
H -1.4768 -1.4499 -1.7447
C 0.1186 0.7591 0.0926
H 1.4893 -2.3946 1.7040
H -2.2661 0.9832 -1.2335
C 0.2631 -1.6239 0.1335
H -0.2222 1.6997 -0.3110
N -1.8373 0.5090 -2.0209
C -0.2486 -0.4656 -0.4666
C 1.3411 2.0168 1.7790
N 1.4553 -0.3431 1.7873

Vibrational wavenumbers, cm⁻¹: 112, 127, 135, 219, 252, 323, 374, 439, 482, 492, 506, 572, 627, 658, 748, 760, 843, 872, 897, 991, 995, 1002, 1122, 1155, 1215, 1282, 1312, 1329, 1368, 1444, 1498, 1524, 1618, 1646, 1696, 2287, 3181, 3197, 3221, 3467, 3570, 3628
Zero-point energy: 318 kJ/mol
Entropy at 298.15 K (vibrations below 60 cm^-1 counted as 60): 381.3 J/(mol K)
Rotational constants (GHz): 2.275, 0.992, 0.694